# Electron affinities of radicals, computed (gas phase, 298.15 K, ±2 kJ/mol)

radical: anion; electron affinity (kJ/mol)
N#C[CH]CC(=O)NO: N#C[CH-]CC(=O)NO; 212
N#CC[CH]C(=O)NO: N#CC[CH-]C(=O)NO; 244
N#CCCC(=O)[N]O: N#CCCC(=O)[N-]O; 281
N#CCCC(=O)N[O]: N#CCCC(=O)N[O-]; 208
[N-]=[N+]=NCC=C[CH]C(N)=O: [N-]=[N+]=NCC=C[CH-]C(N)=O; 190
[N-]=[N+]=NCC=CCC([NH])=O: [N-]=[N+]=NCC=CCC([NH-])=O; 303
N[C](C(=O)O)C(=O)OC[N+](=O)[O-]: N[C-](C(=O)O)C(=O)OC[N+](=O)[O-]; 242
NC(C([O])=O)C(=O)OC[N+](=O)[O-]: NC(C(=O)[O-])C(=O)OC[N+](=O)[O-]; 417